Reaction enthalpies from bond strengths (computed, gas phase, 298.15 K, bond dissociation enthalpies in kJ/mol, machine-learned potential, ±2 kJ/mol):

Nc1c(C=O)n[nH]c1O + ammonia (N) → formamide (NC=O) + Nc1cn[nH]c1O
Broken: C-C in Nc1c(C=O)n[nH]c1O 437, N-H in ammonia (N) 449
Formed: C-N in formamide (NC=O) 416, C-H in Nc1cn[nH]c1O 486
ΔH = 886 - 902 = -16 kJ/mol

CC(O)NC(=O)c1ccccc1 + methane (C) → ethane (CC) + O=C(NCO)c1ccccc1
Broken: C-C in CC(O)NC(=O)c1ccccc1 360, C-H in methane (C) 438
Formed: C-C in ethane (CC) 377, C-H in O=C(NCO)c1ccccc1 388
ΔH = 798 - 765 = 33 kJ/mol

O=CC1CNCOC1 + hydrogen bromide (Br) → O=CBr + C1CNCOC1
Broken: C-C in O=CC1CNCOC1 354, Br-H in hydrogen bromide (Br) 365
Formed: C-Br in O=CBr 283, C-H in C1CNCOC1 422
ΔH = 719 - 705 = 14 kJ/mol

N=C(CCC(=O)O)OCc1ccco1 + hydrogen fluoride (F) → N=C(CCC(=O)O)OCF + furan (c1ccoc1)
Broken: C-C in N=C(CCC(=O)O)OCc1ccco1 461, F-H in hydrogen fluoride (F) 570
Formed: C-F in N=C(CCC(=O)O)OCF 479, C-H in furan (c1ccoc1) 502
ΔH = 1031 - 981 = 50 kJ/mol